Conformers (computed, gas phase, atoms numbered as in the SMILES, hydrogens last, ±0.1 kcal/mol):

C[C@H]1C[C@@H]2C[C@H](O)C[C@H](NCc3nnno3)[C@]23OCN[C@]13/C=N\O

conformer: shape | energy above the lowest (kcal/mol)
1: C5-C6-O7-H35 -60°; C8-C9-N10-C11 75°; C9-N10-C11-C12 175°; N10-C11-C12-N13 89°; N20-C21-C22-N23 168°; C3 on C4 equatorial; O7 on C6 equatorial; N10 on C9 equatorial; O18 on C17 axial; C21 on C17 equatorial | 0.00
2: C5-C6-O7-H35 -177°; C8-C9-N10-C11 61°; C9-N10-C11-C12 -91°; N10-C11-C12-N13 136°; N20-C21-C22-N23 12°; C3 on C4 equatorial; O7 on C6 equatorial; N10 on C9 equatorial; O18 on C17 axial; C21 on C17 equatorial; hydrogen bond N10-H···O24 2.29 Å; hydrogen bond O24-H···N20 1.73 Å | 3.91
3: C5-C6-O7-H35 57°; C8-C9-N10-C11 89°; C9-N10-C11-C12 -175°; N10-C11-C12-N13 133°; N20-C21-C22-N23 -53°; C3 on C4 equatorial; O7 on C6 equatorial; N10 on C9 equatorial; O18 on C17 axial; C21 on C17 equatorial; hydrogen bond N10-H···N20 2.25 Å; hydrogen bond N20-H···O24 2.23 Å | 4.33
4: C5-C6-O7-H35 57°; C8-C9-N10-C11 150°; C9-N10-C11-C12 -64°; N10-C11-C12-N13 -99°; N20-C21-C22-N23 -48°; C3 on C4 equatorial; O7 on C6 equatorial; N10 on C9 equatorial; O18 on C17 axial; C21 on C17 equatorial | 5.55
5: C5-C6-O7-H35 -60°; C8-C9-N10-C11 -62°; C9-N10-C11-C12 167°; N10-C11-C12-N13 138°; N20-C21-C22-N23 -57°; C3 on C4 equatorial; O7 on C6 equatorial; N10 on C9 equatorial; O18 on C17 axial; C21 on C17 equatorial; hydrogen bond N20-H···O24 2.24 Å | 5.70

C[C@H]1C[C@@H]2CC[C@H](C(C)(C)C)[C@H]2[C@H]2CCCC[C@H]21

conformer: shape; energy above the lowest (kcal/mol)
1: C6-C7-C8-C9 67°; 0.00
2: C6-C7-C8-C9 53°; 0.43
3: C6-C7-C8-C9 164°; 3.51

C[C@H]1C[C@@H]2CC[C@H](C(C)(C)C)[C@@H]2[C@H]2CCCC[C@H]21

1: C6-C7-C8-C9 -50°; 0.00
2: C6-C7-C8-C9 -179°; 0.08
3: C6-C7-C8-C9 170°; 4.08